Calculated isomers of C15H24FN3 (gas phase, 298.15 K, machine-learned potential, ±0.3 kcal/mol)

isomer: ΔH relative to the lowest isomer listed (kcal/mol)
- C[C@@H]1CCC[C@@]2(F)CC[C@@H](Nc3cc[nH]c3)CN[C@H]12: 1.3
- C[C@@H]1CCC[C@@]2(F)CC[C@@H](Nc3cc[nH]c3)CN[C@@H]12: 1.2
- C[C@@H]1CCC[C@@]2(F)CC[C@H](Nc3cc[nH]c3)CN[C@H]12: 1.1
- C[C@@H]1CCC[C@@]2(F)CC[C@H](Nc3cc[nH]c3)CN[C@@H]12: 0.0